Computed forces (±0.2 kcal/mol/Å), one bond to hydrogen stretched or pressed. Atoms in the order of the SMILES, hydrogens last

molecule,bond,relaxed length (Å),length (Å),"force on H, away from its neighbour (kcal/mol/Å)",energy above the relaxed shape (kcal/mol)
NC(=O)[C@@H]1C(=O)N[C@H]1c1cccs1,N7–H17,1.007,1.108,-77.0,4.4
C[Si](C)(C)O/C=C\c1ccco1,C9–H24,1.074,0.945,160.7,9.1
CSCNC(=O)CCN,N4–H15,1.014,1.217,-99.4,12.7
C/C=C/C=C/c1ccc(C#N)cc1,C7–H21,1.081,0.994,91.2,3.7